A relaxed molecule, computed positions (Å). Atoms in the order of the SMILES, hydrogens last

## C[C@](N)(C#N)c1ccc(C#N)cc1

22
C[C@](N)(C#N)c1ccc(C#N)cc1
C -2.242 0.130 -1.111
C -1.507 -0.623 0.002
N -1.490 -2.042 -0.337
C -2.229 -0.384 1.277
N -2.816 -0.227 2.261
C -0.079 -0.105 0.116
C 0.890 -0.598 -0.758
C 2.184 -0.102 -0.720
C 2.519 0.897 0.196
C 3.859 1.406 0.242
N 4.942 1.816 0.279
C 1.554 1.396 1.069
C 0.261 0.894 1.026
H -2.270 1.196 -0.895
H -1.717 -0.037 -2.048
H -3.264 -0.236 -1.201
H -1.058 -2.578 0.405
H -2.437 -2.382 -0.444
H 0.625 -1.376 -1.459
H 2.939 -0.486 -1.391
H 1.819 2.166 1.778
H -0.481 1.275 1.714